A distorted molecule, calculated positions (Å) and forces (kJ/mol/Å, ±0.9). Atoms in the order of the SMILES, hydrogens last

**O=C(O)CC(O)(O)[C@@H]1CO1**

Energy above the relaxed shape: 465.7 kJ/mol

atom x y z Fx Fy Fz
O1 -2.586 -0.300 -0.889 -680.7 -27.9 -1690.2
C2 -2.209 -0.333 0.098 570.8 182.0 1725.5
O3 -3.027 0.080 1.231 744.7 -75.5 134.0
C4 -0.732 -0.498 0.452 -725.4 -388.9 862.4
C5 0.044 -0.130 -0.491 1222.2 621.3 -912.9
O6 -0.030 1.407 -0.649 151.2 -182.5 -61.4
O7 0.029 -0.676 -1.779 -86.9 -32.8 78.4
C8 1.665 -0.412 -0.273 -140.1 452.2 399.9
C9 2.362 0.625 0.842 190.8 -668.6 -469.2
O10 2.574 0.584 -0.652 -73.5 -7.5 52.1
H11 -3.829 0.005 0.913 -640.5 -28.8 -225.2
H12 -0.532 0.034 1.395 -5.1 -36.1 -38.4
H13 -0.618 -1.577 0.612 10.4 5.7 33.5
H14 0.828 1.625 -1.166 -193.6 -60.0 115.3
H15 -0.875 -0.523 -1.974 -149.2 -15.5 -148.8
H16 1.957 -1.413 -0.276 57.7 -141.1 -24.2
H17 3.223 0.092 1.280 -63.8 103.0 30.8
H18 1.847 1.412 1.150 -189.2 300.7 138.5